Isomers, computed (isolated molecules, 298.15 K)

C8H11N3O3S (±0.2 kcal/mol):

isomer: relative enthalpy (kcal/mol)
O=S(=O)(c1ccno1)[C@@H]1C[C@H]2NNC[C@H]12: 29.9
O=S(=O)(c1ccno1)[C@@H]1C[C@@H]2NNC[C@H]21: 28.2
O=S(=O)(c1ccno1)[C@@H]1C[C@H]2NNC[C@@H]12: 2.2
O=S(=O)(c1ccno1)[C@@H]1C[C@@H]2NNC[C@@H]21: 0.0

C10H14N2O2S (±0.2 kcal/mol):

C[S@@](=O)[C@@H](N)C(=O)NCc1ccccc1: 2.8
C[S@@](=O)[C@H](N)C(=O)NCc1ccccc1: 0.0

C13H12N2O (±0.3 kcal/mol):

C=C(/C=C\NC(C)=O)c1ccc(C#N)cc1: 0.1
C=C(/C=C/NC(C)=O)c1ccc(C#N)cc1: 0.0

C9H10N2 (±0.5 kcal/mol):

CN(C)c1ccc(C#N)cc1: 28.0
Cc1ccc2c(N)c[nH]c2c1: 11.7
CCc1ccc2nc[nH]c2c1: 6.0
CCc1nc2ccccc2[nH]1: 2.6
Cc1ccc2nc(C)[nH]c2c1: 0.0

C9H7F3O (±0.2 kcal/mol):

Fc1ccc([C@@H]2O[C@@H]2C(F)F)cc1: 0.4
Fc1ccc([C@@H]2O[C@H]2C(F)F)cc1: 0.0

C17H13NO (±0.8 kcal/mol):

NCc1ccc2cccc(C#Cc3ccoc3)c2c1: 62.1
O=C(Cc1ccccc1)c1cccc2ncccc12: 14.9
O=C(Nc1ccccc1)c1cccc2ccccc12: 0.3
O=C(Nc1cccc2ccccc12)c1ccccc1: 0.0

C5H10O3Si (±0.4 kcal/mol):

C=CCOC(=O)OC[SiH3]: 32.0
O=C(O)[C@@H]([SiH3])C[C@@H]1CO1: 30.8
COC(=O)CC(=O)C[SiH3]: 13.2
COC(=O)C[SiH2]C(C)=O: 12.6
CC(=O)C[C@@H]([SiH3])C(=O)O: 0.0

C4H9NS (±0.16 kcal/mol):

C/C(=C/S)CN: 0.4
C/C(=C\S)CN: 0.0